Isomers, calculated (isolated molecules, 298.15 K)

C4H6F2O3S (±1.9 kJ/mol)

isomer: enthalpy above the lowest of these (kJ/mol)
CS(=O)(=O)[C@@H]1O[C@H]1C(F)F: 175.8
CS(=O)(=O)C(=O)CC(F)F: 72.3
O=C(OCS)OCC(F)F: 0.0

C13H9NOS (±3 kJ/mol)

c1coc(-c2ncccc2-c2cccs2)c1: 12.9
c1coc(-c2ccc(-c3ccncc3)s2)c1: 0.0

C14H17ClO2S (±1.2 kJ/mol)

C=C[C@@H](C[C@H](C=C)S(C)(=O)=O)c1ccc(Cl)cc1: 3.3
C=C[C@H](C[C@H](C=C)S(C)(=O)=O)c1ccc(Cl)cc1: 0.0

C7H10O3 (±1.9 kJ/mol)

COC(=C=O)CCC(C)=O: 194.9
O=C(O)CC(=O)C1CCC1: 46.4
O=C(O)CCC(=O)C1CC1: 29.9
CC(C)CC(=C=O)C(=O)O: 12.5
C=C(C)C(=O)CCC(=O)O: 0.0

C7H12O3 (±1.9 kJ/mol)

C=C(O)CO/C=C/COC: 245.4
CO/C=C/OCCC(C)=O: 197.8
CO/C=C/[C@@H](O)CC(C)=O: 138.3
C=C(C)[C@@H](O)[C@H](O)CC=O: 112.6
CC(=O)O[C@@H]1C[C@H]1CCO: 92.7
C=CCOC(=O)OCCC: 68.4
O=C(O)CC/C=C/CCO: 34.7
CCC(=O)[C@@H](O)CC(C)=O: 29.1
CC/C=C/[C@@H](O)CC(=O)O: 26.1
C/C(=C/CC(=O)O)CCO: 25.9
CC(=O)O[C@@H]1CO[C@@H](C)C1: 20.9
CC[C@@H]1C[C@H](CO)OC1=O: 0.0

C8H13NO4 (±2 kJ/mol)

CC(C)(C)[C@@H]1C[C@H]([N+](=O)[O-])C(=O)O1: 317.9
COCCC(=O)O/N=C/CC(C)=O: 306.9
CC(=O)O[C@H]1CC[C@@H]([N+](=O)[O-])CC1: 279.0
CC(=O)OCOC(=O)[C@@H](N)C1CC1: 145.0
COC(=O)COC(=O)NCC1CC1: 134.0
CN(C)CC(=O)C(=O)CCC(=O)O: 133.5
CC(=O)NCOC(=O)OCC1CC1: 115.8
CC(=O)N[C@@H]1C[C@H](OC(C)=O)CO1: 50.8
CC(=O)N/C(O)=C\C(=O)CCCO: 49.2
CN(C)C(=O)CCC(=O)CC(=O)O: 33.3
CC(=O)O[C@@H]1CCN(CO)C(=O)C1: 26.6
CC(=O)CC(=O)O[C@@H](C)CC(N)=O: 0.0

C9H18O (±1.9 kJ/mol)

CO[C@@H]1CC[C@H]1C(C)(C)C: 109.9
CCCO/C=C/C(C)(C)C: 84.0
CC(C)(C)[C@@H]1CC[C@H](O)C1: 0.0

C12H24N2O (±1 kJ/mol)

CC(=O)[C@@H]1CC[C@@H](CN)CN1C(C)(C)C: 6.2
CC(=O)[C@@H]1CC[C@H](CN)CN1C(C)(C)C: 0.0